Reaction enthalpies from bond strengths, computed (gas phase, 298.15 K, bond dissociation enthalpies in kJ/mol, ±2 kJ/mol):

COCC(O)(C#N)CCC#N + water (O) → N#CO + COCC(O)CCC#N: ΔH 74 kJ/mol
  broken: C-C in COCC(O)(C#N)CCC#N 465, O-H in water (O) 496
  formed: C-O in N#CO 492, C-H in COCC(O)CCC#N 395

COCC(O)C#N + hydrogen sulfide (S) → methanethiol (CS) + N#CC(O)CO: ΔH -25 kJ/mol
  broken: C-O in COCC(O)C#N 357, S-H in hydrogen sulfide (S) 380
  formed: C-S in methanethiol (CS) 311, O-H in N#CC(O)CO 451

COc1ccc(C(O)(C#N)CC(F)F)cc1 + methane (C) → CCC(F)F + COc1ccc(C(O)C#N)cc1: ΔH 18 kJ/mol
  broken: C-C in COc1ccc(C(O)(C#N)CC(F)F)cc1 288, C-H in methane (C) 438
  formed: C-C in CCC(F)F 388, C-H in COc1ccc(C(O)C#N)cc1 320